## Bond dissociation enthalpies of CC(C)(C)C=CN=[N+]=[N-] (computed, isolated molecules, 298.15 K, ±2 kJ/mol)

bond	radicals formed	bond dissociation enthalpy (kJ/mol)
C-C	[CH3] + C[C](C)C=CN=[N+]=[N-]	293.0
C-N	[CH]=CC(C)(C)C + [N]=[N+]=[N-]	358.4
C-C	C[C](C)C + [CH]=CN=[N+]=[N-]	416.5
C-H	[CH2]C(C)(C)C=CN=[N+]=[N-] + [H]	428.4
C-H	CC(C)(C)C=[C]N=[N+]=[N-] + [H]	450.4
C-H	CC(C)(C)[C]=CN=[N+]=[N-] + [H]	463.5